# Heats of reaction, calculated (isolated molecules, 298.15 K, ±2 kJ/mol)

reaction: type; ΔH (kJ/mol); ΔG (kJ/mol)
CB(C)CS(C)=O + chlorine, ClCl → CB(CCl)CS(C)=O + hydrogen chloride, Cl: chlorination of a saturated carbon; -111.2; -107.5